## Vibrations (computed, isolated molecules, harmonic)

### NN[C@@H](O)c1cnns1, C3H6N4OS

Harmonic vibrations (cm^-1): 47, 119, 131, 197, 250, 294, 353, 414, 446, 506, 588, 614, 649, 748, 793, 805, 885, 896, 956, 1056, 1102, 1123, 1169, 1226, 1237, 1286, 1312, 1315, 1366, 1423, 1512, 1543, 1677, 3060, 3254, 3479, 3494, 3592, 3828
Zero-point energy: 3.022 eV
Entropy at 298.15 K (vibrations below 60 cm^-1 counted as 60): 386.6 J/(mol K)
Rotational constants (GHz): 3.367, 0.906, 0.732

### CC(C)(C)C/C(=N\O)C(=O)O, C7H13NO3

Harmonic vibrations (cm^-1): 48, 68, 109, 158, 220, 234, 244, 269, 300, 302, 314, 363, 381, 395, 416, 447, 463, 533, 595, 661, 685, 739, 798, 838, 911, 939, 954, 958, 964, 1020, 1056, 1068, 1140, 1197, 1241, 1276, 1284, 1327, 1356, 1398, 1404, 1409, 1430, 1435, 1475, 1484, 1490, 1491, 1512, 1514, 1522, 1693, 1832, 3025, 3029, 3033, 3060, 3100, 3103, 3105, 3108, 3114, 3118, 3122, 3691, 3829
Zero-point energy: 5.505 eV
Entropy at 298.15 K (vibrations below 60 cm^-1 counted as 60): 445.8 J/(mol K)
Rotational constants (GHz): 1.459, 0.876, 0.645

### C=C[C@@H](OC/C=C/F)C(C)(C)C, C10H17FO

Harmonic vibrations (cm^-1): 19, 49, 63, 85, 116, 175, 200, 217, 249, 260, 265, 277, 312, 330, 338, 356, 412, 440, 450, 480, 553, 587, 679, 806, 834, 893, 944, 949, 953, 954, 964, 970, 991, 1004, 1029, 1046, 1074, 1095, 1144, 1162, 1167, 1239, 1263, 1272, 1296, 1309, 1314, 1351, 1354, 1369, 1398, 1400, 1408, 1428, 1464, 1485, 1493, 1496, 1502, 1510, 1511, 1528, 1688, 1725, 2997, 3024, 3027, 3029, 3035, 3097, 3099, 3101, 3104, 3117, 3125, 3130, 3136, 3161, 3190, 3207, 3230
Zero-point energy: 6.850 eV
Entropy at 298.15 K (vibrations below 60 cm^-1 counted as 60): 492.7 J/(mol K)
Rotational constants (GHz): 1.294, 0.520, 0.481